Isomers (calculated, gas phase, 298.15 K, ±1.2 kJ/mol)

C10H18F3N3S2

isomer	relative enthalpy (kJ/mol)
NC[C@H]1S[C@H](CCC(F)(F)F)S[C@@H]2[C@H]1NC[C@H]2N	0
NC[C@H]1S[C@H](CCC(F)(F)F)S[C@H]2[C@@H]1NC[C@@H]2N	0
NC[C@H]1S[C@H](CCC(F)(F)F)S[C@H]2[C@H]1NC[C@@H]2N	6
NC[C@H]1S[C@H](CCC(F)(F)F)S[C@@H]2[C@@H]1NC[C@@H]2N	7

C14H15NS3

isomer	relative enthalpy (kJ/mol)
CSc1ccccc1/C=C/c1sccc1SCN	0
CSc1ccccc1/C=C\c1sccc1SCN	2